Distorted molecules, computed positions (Å) and forces (eV/Å, ±0.009). Atoms in the order of the SMILES, hydrogens last

O=CC(=O)C(=O)CCl:

Energy above the relaxed shape: 2.211 eV

atom	x (Å)	y (Å)	z (Å)	Fx (eV/Å)	Fy (eV/Å)	Fz (eV/Å)
O1	-2.287	0.847	0.138	1.150	-0.005	-0.104
C2	-1.280	1.542	-0.081	-5.224	-1.136	0.970
C3	0.002	0.908	-0.002	4.509	3.433	-3.318
O4	0.933	1.616	-0.569	-2.397	-3.136	2.208
C5	0.227	-0.469	0.660	1.059	3.614	-5.178
O6	-0.112	-0.514	1.741	-2.032	-1.235	6.822
C7	1.020	-1.375	-0.128	-3.088	-5.610	5.445
Cl8	0.237	-1.782	-1.473	-2.118	-0.627	-5.205
H9	-1.620	2.536	-0.368	1.752	0.628	-0.223
H10	0.966	-2.403	0.467	0.862	2.253	-0.528
H11	1.927	-1.044	-0.147	5.528	1.823	-0.889

CC#CC[C@](O)(OC)B(O)O:

Energy above the relaxed shape: 5.237 eV

atom	x (Å)	y (Å)	z (Å)	Fx (eV/Å)	Fy (eV/Å)	Fz (eV/Å)
C1	-1.706	1.839	-3.286	2.132	4.670	3.949
C2	-1.379	0.753	-2.451	3.592	-6.435	7.289
C3	-0.914	-0.080	-1.529	-2.674	6.300	-6.977
C4	-0.613	-0.980	-0.470	0.024	1.110	1.183
C5	0.221	-0.267	0.706	-1.718	-3.090	-0.994
O6	-0.505	0.939	1.131	1.867	-1.257	-0.388
O7	1.523	-0.263	0.103	-5.114	-0.057	-4.407
C8	2.435	0.253	0.856	2.738	4.477	2.303
B9	0.214	-1.459	1.921	0.680	0.020	1.458
O10	-0.153	-1.257	3.303	-2.059	5.145	-3.817
O11	0.731	-2.722	1.579	-0.418	0.264	3.554
H12	-1.904	1.491	-4.197	-0.681	-0.722	-4.032
H13	-0.672	2.652	-3.232	-3.290	-2.202	-0.564
H14	-2.614	2.346	-2.824	1.178	-0.227	-0.901
H15	-1.597	-1.177	-0.128	-0.903	-0.717	1.055
H16	-0.204	-1.889	-0.845	0.789	-0.587	0.141
H17	-0.761	1.473	0.358	0.245	-0.497	0.033
H18	1.972	0.965	1.555	0.649	1.442	-0.763
H19	2.536	-0.428	1.549	2.392	-4.039	4.015
H20	3.434	0.547	0.433	-1.442	-0.138	-0.039
H21	-0.680	-0.128	3.125	2.343	-4.888	1.103
H22	0.813	-3.218	2.512	-0.330	1.427	-3.198

CC(C)[C@H]1C(=O)NC(=O)[C@H]1c1ccncc1:

Energy above the relaxed shape: 0.709 eV

atom	x (Å)	y (Å)	z (Å)	Fx (eV/Å)	Fy (eV/Å)	Fz (eV/Å)
C1	0.293	1.122	1.683	-0.007	0.016	-0.040
C2	1.202	0.676	0.541	0.018	0.001	0.026
C3	2.650	1.060	0.827	-0.022	-0.023	-0.012
C4	1.093	-0.834	0.245	-0.033	-0.001	0.024
C5	1.220	-1.631	1.534	0.007	-0.005	-0.007
O6	2.201	-1.783	2.219	0.000	-0.002	0.002
N7	-0.034	-2.135	1.836	-0.006	0.008	-0.027
C8	-0.997	-1.902	0.870	0.011	0.002	0.037
O9	-2.162	-2.184	0.977	-0.013	-0.024	-0.001
C10	-0.270	-1.307	-0.327	-0.006	0.014	0.033
C11	-1.032	-0.314	-1.161	-0.271	0.316	-0.260
C12	-0.527	0.034	-2.414	-0.004	-0.035	0.069
C13	-1.197	0.976	-3.181	-0.466	-0.012	0.611
N14	-2.325	1.580	-2.796	-1.727	0.466	1.328
C15	-2.919	1.289	-1.567	9.870	-5.217	-3.241
C16	-2.212	0.301	-0.757	-1.958	1.615	-0.331
H17	0.613	0.684	2.630	0.006	-0.013	0.019
H18	0.341	2.205	1.788	-0.005	-0.009	0.003
H19	-0.750	0.854	1.514	0.007	0.002	0.003
H20	0.884	1.188	-0.369	-0.002	0.004	0.001
H21	2.725	2.134	0.993	0.002	0.017	0.006
H22	3.298	0.801	-0.010	0.004	0.002	0.000
H23	3.022	0.546	1.712	0.002	0.005	-0.002
H24	1.913	-1.114	-0.415	0.012	-0.003	-0.015
H25	-0.232	-2.627	2.692	0.001	0.006	0.000
H26	-0.066	-2.174	-0.964	-0.012	0.009	-0.001
H27	0.381	-0.418	-2.789	0.023	-0.015	-0.005
H28	-0.813	1.259	-4.153	-0.055	0.041	-0.003
H29	-3.728	1.717	-1.303	-5.529	3.009	1.656
H30	-2.679	0.052	0.184	0.155	-0.173	0.129

NC(=O)C[C@H](Cl)C(=O)O:

Energy above the relaxed shape: 2.840 eV

atom	x (Å)	y (Å)	z (Å)	Fx (eV/Å)	Fy (eV/Å)	Fz (eV/Å)
N1	-0.716	0.414	-2.400	-3.239	-1.374	2.156
C2	-0.091	-0.207	-1.397	3.805	2.379	-0.086
O3	1.156	-0.284	-1.411	-1.629	-0.672	-0.077
C4	-0.845	-0.585	-0.170	3.913	-0.400	-0.717
C5	0.201	-0.653	0.957	-4.597	-6.140	-0.737
Cl6	-0.842	-1.372	2.393	0.754	0.013	-0.570
C7	0.561	0.565	1.493	8.255	-8.680	2.988
O8	0.279	1.551	1.146	-5.950	14.035	-3.877
O9	1.785	0.376	2.064	1.496	3.686	3.249
H10	-0.307	0.834	-3.135	2.344	1.234	-2.613
H11	-1.661	0.701	-2.275	-0.487	-0.106	0.155
H12	-1.223	-1.477	-0.525	-1.053	-2.558	0.513
H13	-1.598	0.039	0.069	-2.479	2.189	0.692
H14	1.018	-1.346	0.747	-0.314	0.354	0.275
H15	2.052	1.385	2.411	-0.820	-3.960	-1.354